## Computed conformers of F[C@]1(/C=C/CCc2[nH]ncc2/C=N\c2cccnc2)CCCOC1 (isolated molecules, atoms numbered as in the SMILES, hydrogens last, ±0.1 kcal/mol)

conformer: shape, relative energy (kcal/mol)
1: F1-C2-C3-C4 99°; C3-C4-C5-C6 -121°; C4-C5-C6-C7 63°; C5-C6-C7-N8 -74°; C10-C11-C12-N13 11°; F1 on C2 equatorial; C3 on C2 axial; hydrogen bond N8-H···O23 2.02 Å, 0.00
2: F1-C2-C3-C4 -1°; C3-C4-C5-C6 -98°; C4-C5-C6-C7 -54°; C5-C6-C7-N8 -90°; C10-C11-C12-N13 -147°; F1 on C2 equatorial; C3 on C2 axial, 4.56
3: F1-C2-C3-C4 130°; C3-C4-C5-C6 113°; C4-C5-C6-C7 58°; C5-C6-C7-N8 -115°; C10-C11-C12-N13 -152°; F1 on C2 equatorial; C3 on C2 axial, 5.13
4: F1-C2-C3-C4 16°; C3-C4-C5-C6 144°; C4-C5-C6-C7 -45°; C5-C6-C7-N8 149°; C10-C11-C12-N13 -24°; F1 on C2 equatorial; C3 on C2 axial, 6.69
5: F1-C2-C3-C4 2°; C3-C4-C5-C6 111°; C4-C5-C6-C7 176°; C5-C6-C7-N8 -115°; C10-C11-C12-N13 -149°, 8.32